Distorted molecules, calculated positions (Å) and forces (kcal/mol/Å, ±0.2). Atoms in the order of the SMILES, hydrogens last

CN(C)[C@@H]1CCC[C@@H]1C(=O)OO

Energy above the relaxed shape: 46.1 kcal/mol

27
positions, forces
C -1.811 -0.616 -1.743 -109.3 -45.7 44.8
N -1.179 -0.664 -0.466 -29.4 -13.2 43.7
C -2.201 -0.849 0.632 -5.2 111.9 -61.9
C -0.421 0.512 -0.281 2.9 42.6 70.0
C 0.569 0.820 -1.337 1.0 -24.1 -58.1
C 1.696 1.638 -0.783 8.3 42.3 32.9
C 1.471 1.664 0.764 28.0 -42.2 35.8
C 0.501 0.447 1.072 -26.3 81.1 -47.0
C 1.164 -0.820 1.179 71.5 8.1 -85.5
O 2.076 -1.249 0.505 33.9 12.8 -30.7
O 0.670 -1.563 2.016 -97.8 -91.6 150.3
O 1.317 -2.925 2.200 -31.4 44.6 2.7
H -2.470 -1.573 -1.826 26.6 33.6 -1.4
H -1.065 -0.694 -2.414 44.4 6.2 -65.8
H -2.573 0.217 -1.840 25.3 -7.4 -5.0
H -2.966 0.067 0.623 32.0 -30.2 -3.6
H -1.791 -0.804 1.576 24.4 -11.9 42.0
H -2.811 -1.635 0.422 -27.2 -60.5 -7.9
H -1.079 1.466 -0.142 14.1 -30.2 1.3
H 0.982 -0.152 -1.635 -1.5 2.7 -5.5
H 0.050 1.258 -2.242 18.1 -6.9 21.5
H 2.707 1.273 -0.991 -10.9 -2.6 -4.7
H 1.630 2.685 -1.120 4.8 -8.8 -1.7
H 2.420 1.532 1.427 -31.7 7.1 -33.4
H 0.974 2.544 1.162 -1.2 4.4 -9.1
H -0.099 0.708 1.926 -4.2 -7.8 9.7
H 1.894 -2.702 1.477 40.8 -14.1 -33.1

CP(C)C(=O)C[Si](C)(C)C

Energy above the relaxed shape: 4.9 kcal/mol

27
positions, forces
C -3.156 1.202 1.295 -0.1 0.3 0.5
P -1.460 0.626 1.653 0.2 -0.2 0.0
C -0.762 2.122 2.473 0.2 0.5 0.3
C -0.713 0.888 -0.035 0.1 -0.1 1.0
O -1.409 1.120 -1.006 -0.3 0.2 -0.9
C 0.766 0.687 -0.143 1.1 1.1 -1.6
Si 1.149 -0.988 -0.956 -3.1 -6.0 12.5
C 2.964 -1.338 -0.702 0.9 1.1 -1.3
C 0.744 -0.857 -2.768 -2.2 -2.2 0.6
C 0.129 -2.320 -0.066 -23.0 -0.7 -119.0
H -3.697 1.311 2.235 0.2 -0.1 -0.2
H -3.666 0.457 0.688 -0.2 -0.2 -0.2
H -3.153 2.147 0.755 0.0 0.1 0.0
H -0.966 3.031 1.908 0.0 0.0 0.0
H -1.211 2.212 3.461 0.1 -0.1 -0.4
H 0.313 2.013 2.604 -0.3 -0.1 0.0
H 1.250 0.733 0.835 -0.1 -0.3 -0.2
H 1.186 1.462 -0.789 -0.2 0.3 0.4
H 3.208 -1.420 0.359 -0.4 0.0 -0.1
H 3.585 -0.549 -1.130 0.2 -0.3 0.1
H 3.245 -2.277 -1.181 0.1 0.0 0.1
H 0.878 -1.815 -3.272 -0.1 0.0 -0.2
H 1.387 -0.125 -3.261 0.1 -0.4 1.3
H -0.288 -0.535 -2.903 0.0 -0.1 -0.1
H 0.358 -3.294 -0.572 -1.0 14.6 14.9
H -0.948 -2.139 -0.317 17.2 -1.9 11.3
H 0.281 -2.360 0.925 10.6 -5.3 81.0

O=C(OO)C1CCCC1

Energy above the relaxed shape: 29.4 kcal/mol

19
positions, forces
O 0.457 2.009 -0.820 3.6 -9.4 -8.1
C 0.130 0.971 -1.347 -25.8 -1.4 -14.5
O 0.009 0.845 -2.734 13.9 17.5 36.8
O 0.461 2.095 -3.301 -10.0 -39.1 -64.9
C -0.322 -0.285 -0.669 35.1 29.0 54.2
C 0.969 -0.859 0.090 5.7 -43.7 -20.0
C 0.872 -0.700 1.612 -117.7 -10.9 -68.6
C -0.761 -0.884 1.650 20.7 87.0 83.4
C -1.316 0.051 0.570 6.9 -120.1 -62.9
H 0.566 2.603 -2.535 8.3 36.5 53.6
H -0.672 -0.929 -1.434 -12.4 -20.0 -6.3
H 1.876 -0.488 -0.327 16.2 18.7 -7.9
H 1.075 -1.949 -0.168 -11.3 18.2 9.3
H 1.302 -1.444 2.191 27.5 -24.6 21.4
H 0.993 0.289 1.906 19.8 36.0 17.0
H -1.126 -0.524 2.727 12.4 -19.9 -49.6
H -1.059 -1.871 1.537 -9.6 -42.5 -9.6
H -1.228 1.033 0.739 5.7 81.5 24.6
H -2.335 -0.221 0.226 11.0 7.4 12.2